Conformers (computed, isolated molecules, atoms numbered as in the SMILES, hydrogens last, machine-learned potential, ±0.1 kcal/mol)

**CO[C@]12OC[C@H](S(=O)(=O)Nc3cnncn3)[C@H]1CC[C@H]2C(=O)O**

| conformer | shape | relative energy (kcal/mol) |
| --- | --- | --- |
| 1 | C1-O2-C3-O4 -54°; C5-C6-S7-O8 70°; C6-S7-N10-C11 -64°; S7-N10-C11-C12 -22°; C19-C20-C21-O22 42° | 0.00 |
| 2 | C1-O2-C3-O4 -56°; C5-C6-S7-O8 -44°; C6-S7-N10-C11 74°; S7-N10-C11-C12 3°; C19-C20-C21-O22 43° | 0.81 |
| 3 | C1-O2-C3-O4 -62°; C5-C6-S7-O8 176°; C6-S7-N10-C11 -74°; S7-N10-C11-C12 -24°; C19-C20-C21-O22 18° | 0.98 |
| 4 | C1-O2-C3-O4 -68°; C5-C6-S7-O8 51°; C6-S7-N10-C11 -85°; S7-N10-C11-C12 -13°; C19-C20-C21-O22 -100°; hydrogen bond O23-H···O4 1.79 Å | 1.36 |
| 5 | C1-O2-C3-O4 50°; C5-C6-S7-O8 -70°; C6-S7-N10-C11 -65°; S7-N10-C11-C12 -20°; C19-C20-C21-O22 -158° | 2.28 |

**CO[C@]12OCN[C@H](C)[C@H]1CCC[C@H]2NC(C)=O**

| conformer | shape | relative energy (kcal/mol) |
| --- | --- | --- |
| 1 | C1-O2-C3-O4 -172°; C12-C13-N14-C15 -113°; C13-N14-C15-C16 -174°; O2 on C3 axial; C13 on C3 equatorial; C8 on C7 axial; C10 on C9 axial; O2 on C3 equatorial; O4 on C3 axial; C7 on C9 equatorial; N14 on C13 equatorial | 0.00 |
| 2 | C1-O2-C3-O4 -60°; C12-C13-N14-C15 -100°; C13-N14-C15-C16 177°; O2 on C3 axial; C13 on C3 equatorial; C8 on C7 axial; C10 on C9 axial; O2 on C3 equatorial; O4 on C3 axial; C7 on C9 equatorial; N14 on C13 equatorial | 0.21 |
| 3 | C1-O2-C3-O4 -59°; C12-C13-N14-C15 -102°; C13-N14-C15-C16 177° | 1.89 |

**CO[C@]12OCN[C@H](C)[C@H]1CCC[C@@H]2NC(C)=O**

| conformer | shape | relative energy (kcal/mol) |
| --- | --- | --- |
| 1 | C1-O2-C3-O4 -57°; C12-C13-N14-C15 75°; C13-N14-C15-C16 172° | 0.00 |
| 2 | C1-O2-C3-O4 61°; C12-C13-N14-C15 90°; C13-N14-C15-C16 177° | 0.11 |
| 3 | C1-O2-C3-O4 49°; C12-C13-N14-C15 139°; C13-N14-C15-C16 171° | 0.28 |
| 4 | C1-O2-C3-O4 57°; C12-C13-N14-C15 143°; C13-N14-C15-C16 -20° | 1.57 |
| 5 | C1-O2-C3-O4 51°; C12-C13-N14-C15 140°; C13-N14-C15-C16 166° | 1.99 |

**CO[C@]12S[C@@H](N(C)C)C[C@@H]1c1nsnc12**

| conformer | shape | relative energy (kcal/mol) |
| --- | --- | --- |
| 1 | C1-O2-C3-S4 -79°; S4-C5-N6-C7 65° | 0.00 |
| 2 | C1-O2-C3-S4 -80°; S4-C5-N6-C7 -160° | 2.87 |

**CO[C@]12S[C@H]1CC[C@@H]2NN**

| conformer | shape | relative energy (kcal/mol) |
| --- | --- | --- |
| 1 | C1-O2-C3-S4 -70°; C7-C8-N9-N10 -64°; C8-N9-N10-H21 -86° | 0.00 |
| 2 | C1-O2-C3-S4 -72°; C7-C8-N9-N10 82°; C8-N9-N10-H21 -86° | 0.68 |
| 3 | C1-O2-C3-S4 -66°; C7-C8-N9-N10 166°; C8-N9-N10-H21 82° | 1.66 |
| 4 | C1-O2-C3-S4 -82°; C7-C8-N9-N10 63°; C8-N9-N10-H21 -31° | 2.56 |
| 5 | C1-O2-C3-S4 -72°; C7-C8-N9-N10 87°; C8-N9-N10-H21 180° | 3.64 |

**CO[C@]12S[C@H]3NCC[C@H]3[C@]1(CO)CC[C@@H]2C(N)=O**

| conformer | shape | relative energy (kcal/mol) |
| --- | --- | --- |
| 1 | C1-O2-C3-S4 -64°; C9-C10-C11-O12 68°; C10-C11-O12-H31 -52°; C14-C15-C16-N17 175°; C15-C16-N17-H37 -9°; hydrogen bond O12-H···N6 1.88 Å | 0.00 |
| 2 | C1-O2-C3-S4 -64°; C9-C10-C11-O12 63°; C10-C11-O12-H31 -44°; C14-C15-C16-N17 17°; C15-C16-N17-H37 5°; hydrogen bond O12-H···N6 1.87 Å | 2.23 |
| 3 | C1-O2-C3-S4 -59°; C9-C10-C11-O12 -91°; C10-C11-O12-H31 175°; C14-C15-C16-N17 169°; C15-C16-N17-H37 172° | 2.84 |
| 4 | C1-O2-C3-S4 -59°; C9-C10-C11-O12 -87°; C10-C11-O12-H31 -76°; C14-C15-C16-N17 169°; C15-C16-N17-H37 174° | 3.04 |
| 5 | C1-O2-C3-S4 -37°; C9-C10-C11-O12 58°; C10-C11-O12-H31 -40°; C14-C15-C16-N17 -26°; C15-C16-N17-H37 -169°; hydrogen bond O12-H···N6 1.88 Å | 3.52 |